Geometry (computed, isolated molecules, Å, at the energy minimum)

41
C17H18N4O2
C 0.8317 2.3692 1.2567
H 4.0735 -0.5403 -1.7075
H 0.5353 2.1740 -1.5060
H 3.0907 -2.2948 -0.8562
H -2.4726 1.1838 2.7374
H 2.1195 3.3515 -0.1505
C 1.6066 0.3641 -1.1626
C -1.1799 1.1458 1.0308
H 3.3775 1.5804 -1.5343
C -1.5352 1.5248 2.3166
C 3.1147 1.5798 0.5909
O -2.0689 0.3544 0.3037
C -3.7382 -3.8609 -1.0645
C 0.3719 1.2378 -0.9659
H 1.0192 3.3183 3.1678
C 0.0080 1.5710 0.4536
O -1.1191 -1.4730 1.2256
C -1.9327 -0.9862 0.4881
C 2.8928 -1.3873 -0.2871
H -0.4719 0.7427 -1.4433
C 2.9948 0.9014 -0.7686
N -0.7648 2.3034 3.0690
H 2.6226 3.4642 1.5241
H 2.9223 0.8510 1.3824
H 1.6627 0.1673 -2.2395
C 0.3948 2.6975 2.5362
C -3.8611 -1.1439 -1.1315
H -5.3839 -3.6888 -2.4383
H -3.7316 -4.9405 -1.0764
H -3.9281 -0.0660 -1.1745
C 2.1925 2.7886 0.7852
H 3.0662 -1.6023 0.7675
H 1.0519 -0.8078 0.4200
H -2.0900 -3.6283 0.3176
N 1.5072 -0.9231 -0.4775
C -2.8983 -1.7552 -0.3299
N 3.7997 -0.3260 -0.7580
H 4.1566 1.8811 0.6984
C -2.8357 -3.1451 -0.2970
C -4.6640 -3.1575 -1.8295
N -4.7364 -1.8251 -1.8730

Structure: O=C(Oc1cncc2c1C[C@@H]1NCN[C@@H]1CC2)c1cccnc1

41
C17H18N4O2
H -2.9403 2.1045 -0.5008
C -2.6064 -0.0981 1.0628
H 4.9941 -2.2974 -2.9172
H 5.7642 -3.8233 -1.1198
H -0.1455 0.8559 2.1326
C -1.2660 -0.4725 0.8878
C -0.2243 1.6591 0.1440
H -1.8890 -3.6550 -0.1175
H 0.8236 -0.0285 0.9647
N 1.0364 2.3894 -0.0039
H -4.1028 1.2688 1.6535
H -0.9529 3.0028 1.6223
H -0.5219 1.2868 -0.8421
H -1.2767 3.7907 -1.1483
C 3.0503 -2.0390 -2.0291
C 4.3341 -2.5514 -2.1013
N -0.8155 3.8908 -0.2519
C 0.6404 3.7397 -0.4530
C -1.1984 2.7522 0.5808
O 0.2468 -2.2598 0.2697
N 4.0138 -3.7687 -0.0493
C 0.8806 -1.8550 -0.8635
C 2.2533 -2.4060 -0.9485
H 2.1779 -3.5692 0.8594
C 2.7782 -3.2698 0.0120
C -2.0955 -2.6479 0.2205
C -0.1265 0.4837 1.1027
H -3.2501 3.2935 0.7615
C -1.0471 -1.7721 0.4483
C -3.0239 1.2820 1.5001
C 4.7654 -3.4070 -1.0917
H 0.8745 3.8785 -1.5075
C -3.5922 -1.0509 0.8087
H 2.6543 -1.3671 -2.7767
C -2.6679 2.4043 0.5157
H 1.1895 4.4839 0.1224
H 1.4608 2.4695 0.9130
N -3.3661 -2.3008 0.4022
H -2.5765 1.5156 2.4712
H -4.6330 -0.7813 0.9463
O 0.3801 -1.1307 -1.6802

Structure: O=C(Oc1cncc2c1C[C@@H]1NCN[C@H]1CC2)c1cccnc1

24
C7H10ClN5S
C 0.2426 1.0929 3.6721
C -1.0778 -1.1780 2.9711
N 2.0993 0.0982 -3.8525
H 0.5779 1.5623 -4.2378
H 0.9699 0.9429 2.8777
N -2.2090 -0.3140 2.3951
C 0.0089 0.3583 -2.5981
N 0.5263 -1.0880 0.6780
S -0.2526 -0.4801 4.3947
H 1.5451 -0.7024 -1.5719
H -0.6300 1.6247 3.3022
H 0.7008 1.6604 4.4785
C -0.4329 -1.0861 1.5933
N -0.0787 -0.4014 -0.3169
H 0.1978 -0.0927 -4.6574
C 0.5645 -0.2566 -1.5574
H -0.9897 0.7631 -2.5044
H 2.6450 0.7663 -3.3236
H -3.1184 -0.7598 2.4441
Cl -1.6391 -2.7938 3.4394
H 2.4946 0.0667 -4.7811
C 0.7064 0.5231 -3.9123
N -1.3343 0.0784 -0.0774
C -1.5167 -0.3842 1.1445

Structure: CS[C@@]1(Cl)Nc2nn(/C=C/CN)nc21

11
C3H5FOS
H -1.4301 1.8632 -0.3751
C 0.2665 0.6576 0.0864
F -1.7249 -0.0073 -1.0704
C -1.2295 0.8322 -0.0925
H -1.7297 0.6050 0.8478
H 0.5141 -0.8368 -1.4431
S 0.4396 -1.9848 0.6111
H 1.9814 -0.4702 -0.4919
H 1.1210 -1.5575 1.6803
C 0.9039 -0.5911 -0.4588
O 0.8876 1.4896 0.7062

Structure: O=C(CF)CS

18
C4H7NO5S
H -0.2444 1.9766 -2.7942
H -1.4539 -1.5000 -1.5789
O 2.1561 -0.2104 2.0579
N 1.1226 0.3862 1.8446
H 1.5130 1.7504 -2.7632
S 0.4247 -0.2955 -2.3370
C 0.5790 1.5003 -2.2668
C -0.1933 -0.3916 2.0699
C -0.5253 -0.9819 0.7016
H -0.9039 0.3650 2.3838
O -0.2888 -2.1318 0.4475
H -1.8859 0.2052 -1.9195
O -1.0537 -0.0770 -0.1108
H 0.3012 -2.1450 2.5599
H 0.6218 1.8399 -1.2351
O -0.0374 -1.3574 3.0066
O 1.0082 1.5299 1.4354
C -1.1400 -0.4631 -1.5017

Structure: CSCOC(=O)[C@@H](O)[N+](=O)[O-]

21
C8H11NO
C -2.1388 2.4623 -0.5404
H -0.5428 1.5496 0.4482
H 1.6720 -0.1681 2.3131
H -2.5612 -0.0292 -1.2941
C 2.7911 -0.3453 0.4267
H 2.1769 1.4401 1.5933
H -2.3413 -2.3955 -1.0972
H -0.9365 -3.0547 -0.4531
O 0.6667 -2.1846 0.7654
H -1.9380 3.4399 -0.1292
C -1.3680 1.4068 -0.2354
C 1.3473 -0.0193 0.1318
H 3.0026 -1.3854 0.6186
C -1.6334 0.0767 -0.7389
C -0.9220 -1.0573 -0.5310
C 1.9945 0.3870 1.4454
H 1.1480 0.7571 -0.5879
C 0.3888 -1.1467 0.1863
H 3.5289 0.2030 -0.1372
H -2.9875 2.3627 -1.2041
N -1.3473 -2.2993 -0.9804

Structure: C=C/C=C(/N)C(=O)C1CC1